Computed tautomeric equilibria (isolated molecules, 298.15 K, ±0.4 to 0.9 kcal/mol)

| tautomer A | tautomer B | ΔH (A to B) (kcal/mol) | ΔG (A to B) (kcal/mol) |
| --- | --- | --- | --- |
| CC(=O)C1COC(C(=O)Nc2ccns2)NC1(Cl)C(C)(C)C | C=C(O)C1COC(C(=O)Nc2ccns2)NC1(Cl)C(C)(C)C | 11.4 | 12.0 |
| CC(=O)C1COC(C(=O)Nc2ccns2)NC1(Cl)C(C)(C)C | C=C(O)C1COC(=C(O)Nc2ccns2)NC1(Cl)C(C)(C)C | 36.8 | 36.9 |
| CC(=O)C1COC(C(=O)Nc2ccns2)NC1(Cl)C(C)(C)C | CC(O)=C1COC(C(O)=Nc2ccns2)NC1(Cl)C(C)(C)C | 19.4 | 19.2 |
| CC(=O)C1COC(C(=O)Nc2ccns2)NC1(Cl)C(C)(C)C | CC(=O)C1COC(=C(O)N=C2CC=NS2)NC1(Cl)C(C)(C)C | 34.0 | 33.1 |
| CC(=O)C1COC(F)(C(=O)O)N1 | CC(O)=C1COC(F)(C(=O)O)N1 | 7.9 | 7.8 |
| CC(=O)C1COC(F)(C(=O)O)N1 | C=C(O)C1COC(F)(C(=O)O)N1 | 9.0 | 9.7 |
| CC(=O)C1CSCC(C(N)=O)C1 | CC(O)=C1CSCC(=C(N)O)C1 | 33.9 | 34.1 |
| CC(=O)C1CSCC(C(N)=O)C1 | C=C(O)C1CSCC(C(=N)O)C1 | 25.0 | 25.6 |
| CC(=O)C1CSCC(C(N)=O)C1 | C=C(O)C1CSCC(=C(N)O)C1 | 35.2 | 35.7 |
| CC(=O)C1CSCC(C(N)=O)C1 | CC(O)=C1CSCC(C(N)=O)C1 | 11.3 | 10.6 |
| CC(=O)C1CSCSC1 | CC(O)=C1CSCSC1 | 9.9 | 9.3 |
| CC(=O)C1CSCSC1 | C=C(O)C1CSCSC1 | 10.0 | 10.0 |